## Computed bond dissociation enthalpies of Brc1ncsc1CCc1cnn[nH]1 (gas phase, 298.15 K, ±2 kJ/mol)

bond: radicals formed, bond dissociation enthalpy (kJ/mol)
- C-C: [CH2]c1scnc1Br + [CH2]c1cnn[nH]1, 273
- C-Br: [Br] (bromine atom) + [c]1ncsc1CCc1cnn[nH]1, 349
- C-H: Brc1ncsc1[CH]Cc1cnn[nH]1 + [H] (hydrogen atom), 364
- C-H: Brc1ncsc1C[CH]c1cnn[nH]1 + [H] (hydrogen atom), 372
- N-H: Brc1ncsc1CCC1=CN=N[N]1 + [H] (hydrogen atom), 440
- C-H: Brc1n[c]sc1CCc1cnn[nH]1 + [H] (hydrogen atom), 471
- C-C: Brc1[c]scn1 + [CH2]Cc1cnn[nH]1, 472
- C-C: [CH2]Cc1scnc1Br + [c]1cnn[nH]1, 479
- C-H: Brc1ncsc1CCc1[c]nn[nH]1 + [H] (hydrogen atom), 500